**Calculated conformers of O=C(O)N(CF)CCl (gas phase, atoms numbered as in the SMILES, hydrogens last, ±0.4 kJ/mol)**

conformer,shape,ΔE (kJ/mol)
1,O1-C2-O3-H9 0°; O1-C2-N4-C5 180°; C2-N4-C5-F6 100°; C2-N4-C7-Cl8 101°,0.0
2,O1-C2-O3-H9 0°; O1-C2-N4-C5 3°; C2-N4-C5-F6 -108°; C2-N4-C7-Cl8 -92°,0.3
3,O1-C2-O3-H9 -157°; O1-C2-N4-C5 8°; C2-N4-C5-F6 -100°; C2-N4-C7-Cl8 -80°,25.8